One bond to hydrogen stretched or pressed: computed positions (Å) and forces (eV/Å, ±0.009); atoms in the order of the SMILES, hydrogens last

molecule                           bond     relaxed length (Å)  length (Å)  force on H, away from its neighbour (eV/Å)  energy above the relaxed shape (eV)
O=C(CCF)/N=C/Br                    C4–H11   1.089               1.001       3.728                                       0.148
CC(=O)CO/C=C/CC(=O)O               C8–H20   1.090               1.200       -2.618                                      0.159
C=C[C@H](CC(=O)O)C[C@H](C=C)N(C)C  C14–H33  1.097               1.009       3.568                                       0.144

O=C(CCF)/N=C/Br:

atom  x (Å)   y (Å)   z (Å)   Fx (eV/Å)  Fy (eV/Å)  Fz (eV/Å)
O1    1.340   -1.109  -1.437  0.003      -0.012     -0.003
C2    0.594   -0.333  -0.900  0.002      -0.011     -0.013
C3    -0.907  -0.474  -0.887  0.053      0.024      -0.007
C4    -1.505  -0.126  0.455   3.481      0.678      -0.082
F5    -0.924  -0.933  1.427   0.066      -0.048     0.067
N6    1.055   0.865   -0.289  0.006      0.019      0.004
C7    1.866   0.742   0.660   0.002      0.002      -0.004
Br8   2.607   2.251   1.508   -0.007     -0.008     -0.004
H9    -1.314  0.206   -1.639  0.005      0.000      0.002
H10   -1.148  -1.494  -1.175  -0.001     0.005      0.002
H11   -2.492  -0.295  0.467   -3.670     -0.655     0.051
H12   -1.305  0.909   0.726   0.060      0.006      -0.016
H13   2.216   -0.196  1.081   0.002      -0.002     0.001

CC(=O)CO/C=C/CC(=O)O:

atom  x (Å)   y (Å)   z (Å)   Fx (eV/Å)  Fy (eV/Å)  Fz (eV/Å)
C1    -1.593  -1.250  1.355   -0.001     -0.025     0.015
C2    -0.504  -0.627  2.178   0.010      -0.023     0.031
O3    0.269   -1.269  2.853   -0.024     0.022      -0.030
C4    -0.395  0.895   2.210   -0.004     0.014      0.005
O5    -1.020  1.563   1.132   0.012      -0.020     -0.007
C6    -0.407  1.449   -0.071  0.051      -0.017     -0.002
C7    0.693   0.751   -0.363  0.037      0.030      -0.013
C8    1.196   0.666   -1.766  2.250      0.494      -0.100
C9    0.984   -0.705  -2.361  0.170      0.035      -0.035
O10   0.334   -1.593  -1.875  -0.016     0.016      0.023
O11   1.614   -0.828  -3.547  -0.016     0.013      0.015
H12   -2.518  -0.684  1.441   -0.004     0.005      0.003
H13   -1.290  -1.235  0.307   0.005      -0.002     -0.011
H14   -1.734  -2.279  1.672   0.006      0.020      -0.006
H15   -0.914  1.236   3.106   0.006      -0.005     -0.006
H16   0.658   1.169   2.293   -0.003     -0.001     -0.005
H17   -0.944  2.007   -0.825  -0.015     0.018      -0.014
H18   1.213   0.170   0.385   0.003      -0.007     0.001
H19   0.680   1.377   -2.414  0.094      0.030      -0.011
H20   2.365   0.924   -1.850  -2.549     -0.576     0.160
H21   1.419   -1.716  -3.868  -0.012     -0.022     -0.013

C=C[C@H](CC(=O)O)C[C@H](C=C)N(C)C:

atom  x (Å)   y (Å)   z (Å)   Fx (eV/Å)  Fy (eV/Å)  Fz (eV/Å)
C1    -3.248  -0.143  2.357   0.022      -0.015     -0.011
C2    -2.282  -0.846  1.770   -0.024     0.037      -0.003
C3    -1.413  -0.334  0.655   -0.013     -0.009     0.017
C4    -1.613  -1.233  -0.596  -0.029     0.005      -0.010
C5    -1.812  -0.429  -1.867  0.034      -0.022     0.010
O6    -2.903  -0.194  -2.318  -0.008     0.007      -0.002
O7    -0.702  0.033   -2.450  -0.028     0.017      -0.018
C8    0.028   -0.269  1.188   0.011      0.033      0.037
C9    1.100   0.446   0.352   0.025      0.002      0.003
C10   0.649   1.843   0.028   -0.001     0.022      -0.005
C11   1.084   2.919   0.681   0.014      -0.019     0.020
N12   1.471   -0.282  -0.879  -0.133     -0.062     -0.030
C13   2.038   -1.593  -0.579  0.010      0.015      0.034
C14   2.462   0.483   -1.642  -2.699     -0.555     -1.895
H15   -3.842  -0.562  3.156   -0.004     -0.004     0.001
H16   -3.474  0.867   2.044   -0.001     0.008      -0.002
H17   -2.083  -1.862  2.098   0.006      -0.014     0.004
H18   -1.753  0.678   0.421   0.009      -0.001     -0.003
H19   -0.779  -1.925  -0.712  0.004      -0.004     -0.001
H20   -2.523  -1.816  -0.473  0.016      0.004      0.000
H21   0.094   -0.205  -1.902  0.016      -0.010     0.018
H22   0.356   -1.280  1.440   0.004      -0.013     0.000
H23   -0.008  0.277   2.133   -0.001     -0.016     -0.022
H24   1.997   0.522   0.988   -0.019     0.001      0.013
H25   -0.092  1.949   -0.757  0.005      -0.006     0.006
H26   1.829   2.837   1.463   -0.014     0.004      -0.019
H27   0.705   3.905   0.458   -0.003     0.000      -0.003
H28   2.908   -1.511  0.087   -0.002     -0.019     -0.009
H29   1.304   -2.241  -0.108  0.004      -0.002     0.005
H30   2.355   -2.061  -1.508  0.005      -0.005     -0.011
H31   2.749   -0.091  -2.521  -0.064     0.007      -0.039
H32   2.039   1.429   -1.967  -0.048     -0.037     -0.047
H33   3.285   0.670   -1.089  2.908      0.652      1.962